Distorted molecules, calculated forces (kcal/mol/Å, ±0.2) and positions (Å). Atoms in the order of the SMILES, hydrogens last

O=C(C[C@H]1CO1)OCC1CC1

Energy above the relaxed shape: 180.3 kcal/mol

{"atoms": ["O", "C", "C", "C", "C", "O", "O", "C", "C", "C", "C", "H", "H", "H", "H", "H", "H", "H", "H", "H", "H", "H", "H"],
 "forces": [[-303.1, 173.6, -67.1], [57.5, -192.3, 41.7], [243.4, 4.4, 91.5], [-189.2, -20.9, 12.1], [-65.1, -22.0, -214.5], [43.1, -42.9, 107.2], [214.1, 72.2, -12.8], [29.9, 100.8, 73.8], [175.8, -134.3, -150.2], [76.0, -18.2, 174.3], [-246.7, -28.9, -28.0], [-28.8, -0.6, -61.8], [-34.9, 11.3, 17.3], [40.2, -13.8, 11.1], [-55.1, 17.0, 32.4], [84.1, 32.2, 17.8], [-6.2, -34.5, 3.7], [-42.9, -44.3, 11.1], [-36.1, 23.6, -1.1], [20.1, 47.6, 14.7], [-19.5, 50.9, -159.8], [55.8, -7.3, 31.3], [-12.6, 26.4, 55.1]],
 "positions": [[-0.831, -0.119, -0.49], [0.082, -0.688, -0.299], [0.003, -2.13, -0.002], [-1.154, -2.789, -0.095], [-1.533, -3.339, -1.316], [-1.297, -4.231, -0.407], [1.176, -0.173, -0.252], [1.305, 1.207, -0.57], [1.077, 2.212, 0.968], [0.641, 3.588, 0.576], [-0.123, 2.648, 1.297], [0.493, -2.172, 1.156], [0.877, -2.633, -0.577], [-2.125, -2.363, 0.32], [-0.674, -3.42, -2.176], [-2.771, -3.511, -1.725], [0.649, 1.76, -1.268], [2.385, 1.597, -0.831], [1.998, 1.889, 1.535], [1.149, 4.151, 1.285], [0.647, 3.957, -0.289], [-1.118, 2.379, 0.671], [-0.408, 2.608, 2.281]]}

CC(=O)CN(C)/C=C\C#N

Energy above the relaxed shape: 11.9 kcal/mol

{"atoms": ["C", "C", "O", "C", "N", "C", "C", "C", "C", "N", "H", "H", "H", "H", "H", "H", "H", "H", "H", "H"],
 "forces": [[-0.3, -0.4, 0.8], [-0.9, 1.0, -0.4], [0.6, -1.3, -0.4], [0.6, -0.2, -0.4], [1.4, 7.7, 0.2], [-6.6, 44.2, -59.8], [-2.4, 0.1, 0.2], [0.0, -0.3, 0.0], [0.2, 0.0, -0.3], [-0.2, 0.1, 0.4], [0.0, 0.2, -0.3], [0.2, 0.4, -0.1], [0.0, -0.2, -0.2], [0.1, 0.2, -0.1], [0.0, -0.1, 0.2], [-1.0, 2.4, -3.4], [7.6, -56.7, 68.2], [0.0, 2.7, -4.2], [0.1, 0.0, -0.2], [0.4, 0.2, -0.1]],
 "positions": [[1.633, -0.228, -2.111], [0.655, 0.378, -1.147], [-0.211, 1.158, -1.472], [0.811, -0.051, 0.312], [-0.267, 0.387, 1.159], [-0.192, 1.759, 1.627], [-1.475, -0.223, 1.129], [-1.893, -1.337, 0.475], [-1.147, -2.094, -0.463], [-0.553, -2.72, -1.242], [1.568, 0.275, -3.07], [1.382, -1.283, -2.23], [2.649, -0.167, -1.718], [1.744, 0.375, 0.688], [0.919, -1.133, 0.357], [-0.992, 1.94, 2.34], [-0.302, 2.606, 0.636], [0.76, 1.915, 2.133], [-2.206, 0.256, 1.767], [-2.9, -1.674, 0.664]]}

CC(=O)OC[SiH2]CC#N

Energy above the relaxed shape: 178.9 kcal/mol

{"atoms": ["C", "C", "O", "O", "C", "Si", "C", "C", "N", "H", "H", "H", "H", "H", "H", "H", "H", "H"],
 "forces": [[-24.6, 180.1, 85.0], [-203.3, -256.9, 174.8], [132.3, 240.5, -110.5], [-1.6, 39.6, -105.5], [-55.3, -7.1, 115.6], [124.2, 38.7, -8.0], [-311.4, -114.2, -415.9], [490.4, -296.9, 17.7], [-409.1, 289.5, -9.9], [-52.7, -46.3, -39.6], [11.1, 29.4, -34.0], [133.5, -150.8, -18.4], [13.7, -53.0, -21.0], [-8.3, 18.6, -4.1], [-22.3, 16.9, -0.1], [-23.3, -10.6, -44.0], [-22.0, 1.4, 27.2], [228.6, 81.4, 390.8]],
 "positions": [[0.462, -1.266, 2.806], [0.408, -0.553, 1.417], [0.796, 0.397, 1.052], [-0.734, -1.193, 1.003], [-1.238, -0.467, -0.44], [0.058, -0.245, -1.596], [0.749, 1.73, -1.733], [-0.69, 2.414, -1.822], [-1.512, 3.04, -1.838], [1.149, -0.47, 3.536], [-0.385, -1.722, 3.406], [1.103, -1.934, 2.72], [-1.731, 0.541, -0.068], [-1.903, -1.301, -0.687], [1.273, -1.172, -1.288], [-0.211, -0.592, -2.907], [1.334, 1.836, -2.693], [1.174, 1.838, -1.034]]}

CC#Cc1nccc(OC(C)=O)n1

Energy above the relaxed shape: 191.0 kcal/mol

{"atoms": ["C", "C", "C", "C", "N", "C", "C", "C", "O", "C", "C", "O", "N", "H", "H", "H", "H", "H", "H", "H", "H"],
 "forces": [[107.6, 29.5, 92.9], [-5.7, -69.5, -97.5], [7.3, -55.2, -81.5], [-43.7, 181.7, 242.6], [-16.4, -83.7, -126.2], [30.9, 17.0, 88.4], [-46.7, 12.5, -41.6], [-39.1, 219.7, 368.4], [73.3, 100.2, 19.3], [-255.3, 18.2, 8.9], [-65.3, -93.9, -232.7], [171.3, -106.2, -16.1], [54.0, -284.4, -414.2], [-14.2, 7.9, -26.2], [-77.4, -11.8, 5.6], [-8.3, 24.4, -5.7], [36.3, -1.8, -19.7], [-6.1, 5.4, 13.2], [43.6, -22.1, -27.7], [8.5, 265.6, 95.3], [45.5, -153.6, 154.3]],
 "positions": [[-0.757, -3.036, -4.267], [-0.759, -2.149, -2.874], [-0.852, -1.564, -1.835], [-1.015, -0.928, -0.72], [-2.21, -0.559, -0.074], [-2.393, 0.275, 0.889], [-1.227, 0.688, 1.617], [-0.057, 0.376, 0.889], [1.138, 0.619, 1.609], [1.524, 2.076, 1.922], [2.81, 2.296, 2.531], [0.406, 2.944, 1.964], [0.018, -0.262, -0.006], [-1.625, -2.762, -4.786], [0.377, -2.78, -4.667], [-0.709, -4.116, -3.972], [-3.449, 0.428, 1.301], [-1.184, 1.336, 2.454], [3.466, 2.296, 1.726], [2.907, 3.123, 2.842], [2.973, 1.738, 3.239]]}

S[C@H](c1ccccc1)[C@H]1CO1

Energy above the relaxed shape: 195.8 kcal/mol

{"atoms": ["S", "C", "C", "C", "C", "C", "C", "C", "C", "C", "O", "H", "H", "H", "H", "H", "H", "H", "H", "H", "H"],
 "forces": [[-13.1, -104.8, 27.0], [-109.9, -34.4, -218.4], [141.2, -55.3, 74.0], [5.2, 145.5, 88.3], [245.7, -98.5, -54.6], [4.7, -26.9, 62.6], [-40.4, -73.8, -74.9], [44.1, 124.2, 69.4], [71.0, 311.7, -10.7], [-87.1, -56.6, 249.2], [67.7, -222.9, -139.1], [-6.2, 87.0, 3.1], [56.7, 16.3, 38.2], [-67.4, -60.0, -22.8], [-188.8, 58.0, -38.0], [-0.5, 4.6, -8.6], [-13.7, -8.2, 1.4], [-84.0, -0.4, -26.4], [12.2, -15.1, 45.0], [-6.6, -7.8, -26.5], [-30.8, 17.5, -38.5]],
 "positions": [[1.616, -0.648, -2.123], [0.314, -0.959, -0.594], [-0.331, 0.442, -0.53], [-1.618, 0.733, -0.491], [-2.016, 2.105, 0.231], [-0.933, 3.036, 0.324], [0.463, 2.616, 0.524], [0.737, 1.227, -0.013], [0.877, -1.915, 0.35], [0.039, -2.716, 1.001], [1.047, -3.137, 0.279], [1.812, -2.374, -2.264], [-0.623, -1.515, -1.265], [-2.324, 0.077, -0.726], [-2.873, 2.254, -0.093], [-1.184, 4.02, 0.709], [1.281, 3.302, 0.776], [1.933, 0.955, 0.208], [1.715, -1.273, 0.623], [-1.018, -2.837, 0.891], [0.36, -2.946, 2.112]]}

N[C@](O)(CBr)c1ccncc1

Energy above the relaxed shape: 70.9 kcal/mol

{"atoms": ["N", "C", "O", "C", "Br", "C", "C", "C", "N", "C", "C", "H", "H", "H", "H", "H", "H", "H", "H", "H"],
 "forces": [[-8.6, 42.4, -11.1], [79.5, -15.6, -38.8], [-5.3, -20.6, -9.3], [-11.9, 2.3, 29.1], [-16.0, 7.2, -3.0], [34.9, 24.3, 69.4], [175.1, -362.0, -198.5], [-338.8, 410.1, 84.1], [92.7, -47.3, 36.8], [-52.6, -8.0, -54.8], [31.9, -43.5, 14.4], [-18.1, -19.3, 22.2], [8.7, -13.1, -5.5], [-13.6, 11.5, 6.2], [1.1, 3.3, 3.9], [4.1, -11.3, -8.1], [10.8, 34.2, 41.4], [46.5, -39.1, 14.0], [-0.4, 19.4, 17.3], [-20.1, 25.0, -9.8]],
 "positions": [[1.077, -1.591, 0.943], [0.467, -0.956, -0.209], [-0.242, -1.835, -1.028], [1.679, -0.389, -1.109], [2.99, -1.77, -1.629], [-0.352, 0.217, 0.099], [-1.504, 0.521, -0.517], [-2.169, 1.417, -0.21], [-2.044, 2.414, 0.754], [-0.851, 2.169, 1.476], [-0.015, 1.106, 1.133], [0.341, -1.985, 1.461], [1.741, -2.278, 0.669], [0.409, -2.478, -1.378], [2.276, 0.284, -0.512], [1.27, 0.169, -1.948], [-1.809, -0.191, -1.402], [-3.16, 1.793, -0.754], [-0.585, 2.788, 2.285], [0.864, 0.744, 1.735]]}